**Conformers (calculated, gas phase, atoms numbered as in the SMILES, hydrogens last, machine-learned potential, ±0.1 kcal/mol)**

**O=C(O)C(Oc1ccccc1)C(=O)O**

conformer,shape,ΔE (kcal/mol)
1,O1-C2-O3-H15 169°; O1-C2-C4-O5 -16°; C2-C4-O5-C6 93°; C4-O5-C6-C7 81°; C2-C4-C12-O13 -50°; hydrogen bond O3-H···O13 1.82 Å,0.00
2,O1-C2-O3-H15 -177°; O1-C2-C4-O5 172°; C2-C4-O5-C6 169°; C4-O5-C6-C7 1°; C2-C4-C12-O13 -108°,0.88
3,O1-C2-O3-H15 -174°; O1-C2-C4-O5 23°; C2-C4-O5-C6 56°; C4-O5-C6-C7 15°; C2-C4-C12-O13 33°; hydrogen bond O3-H···O13 1.76 Å,1.37
4,O1-C2-O3-H15 0°; O1-C2-C4-O5 -10°; C2-C4-O5-C6 168°; C4-O5-C6-C7 2°; C2-C4-C12-O13 -106°,1.65
5,O1-C2-O3-H15 -1°; O1-C2-C4-O5 -144°; C2-C4-O5-C6 71°; C4-O5-C6-C7 179°; C2-C4-C12-O13 -11°,1.67

**C(=N\[C@H]1CCCSCS1)/c1cccnn1**

conformer,shape,ΔE (kcal/mol)
1,C1-N2-C3-C4 123°; N2-C1-C10-C11 -3°,0.00
2,C1-N2-C3-C4 -121°; N2-C1-C10-C11 3°,0.10
3,C1-N2-C3-C4 129°; N2-C1-C10-C11 -4°,0.78
4,C1-N2-C3-C4 113°; N2-C1-C10-C11 -3°,0.98

**CN(C)[C@H]1CCC[C@H](C2CC2)C1**

conformer,shape,ΔE (kcal/mol)
1,C1-N2-C4-C5 60°; C7-C8-C9-C10 83°; N2 on C4 axial; C9 on C8 equatorial,0.00
2,C1-N2-C4-C5 58°; C7-C8-C9-C10 152°; N2 on C4 equatorial; C9 on C8 axial,1.65
3,C1-N2-C4-C5 -54°; C7-C8-C9-C10 70°; N2 on C4 equatorial; C9 on C8 axial,4.51
4,C1-N2-C4-C5 156°; C7-C8-C9-C10 83°; N2 on C4 axial; C9 on C8 equatorial,4.78
5,C1-N2-C4-C5 -52°; C7-C8-C9-C10 85°; N2 on C4 axial; C9 on C8 equatorial,4.89

**CN(C)[C@H]1CCC[C@@H](C2CC2)C1**

conformer,shape,ΔE (kcal/mol)
1,C1-N2-C4-C5 161°; C7-C8-C9-C10 -153°; N2 on C4 equatorial; C9 on C8 equatorial,0.00
2,C1-N2-C4-C5 -55°; C7-C8-C9-C10 -82°; N2 on C4 equatorial; C9 on C8 equatorial,0.06
3,C1-N2-C4-C5 59°; C7-C8-C9-C10 -154°; N2 on C4 equatorial; C9 on C8 equatorial,0.07
4,C1-N2-C4-C5 161°; C7-C8-C9-C10 76°; N2 on C4 equatorial; C9 on C8 equatorial,1.66
5,C1-N2-C4-C5 162°; C7-C8-C9-C10 45°; N2 on C4 equatorial; C9 on C8 equatorial,1.69